Distorted molecules, calculated positions (Å), displacements from the relaxed shape (Å), forces (eV/Å, ±0.009) and work on the way back, half of force times distance (eV). Atoms in the order of the SMILES, hydrogens last

**CC(C)COCCCl**

{"atoms": ["C", "C", "C", "C", "O", "C", "C", "Cl", "H", "H", "H", "H", "H", "H", "H", "H", "H", "H", "H", "H", "H"],
 "positions": [[2.729, -0.349, -0.996], [1.36, 0.484, -0.49], [0.789, 1.371, -1.51], [0.367, -0.463, -0.132], [-1.017, 0.199, 0.581], [-1.744, -0.843, 0.929], [-2.93, 0.029, 1.573], [-4.112, -1.199, 2.04], [2.461, -0.86, -1.765], [3.109, -0.714, -0.147], [3.429, 0.604, -1.231], [1.633, 0.929, 0.606], [1.621, 2.221, -1.809], [0.536, 0.885, -2.388], [-0.139, 1.826, -1.001], [0.955, -1.067, 0.721], [-0.036, -1.352, -0.77], [-1.25, -1.534, 1.775], [-2.094, -1.506, 0.231], [-3.337, 0.613, 0.834], [-2.658, 0.601, 2.458]],
 "displacements": [[0.068, -0.159, -0.124], [-0.035, -0.018, -0.102], [-0.024, -0.032, -0.041], [-0.021, 0.079, -0.18], [-0.265, 0.102, -0.009], [-0.018, -0.012, -0.073], [-0.054, 0.065, 0.002], [0.042, -0.05, -0.081], [0.012, -0.041, -0.026], [0.013, 0.107, -0.051], [0.018, 0.062, -0.061], [0.0, -0.181, 0.117], [0.08, 0.068, -0.031], [-0.009, 0.071, -0.041], [-0.058, -0.087, 0.114], [0.126, 0.141, -0.079], [-0.129, -0.195, 0.043], [0.075, -0.026, 0.011], [-0.023, -0.069, 0.074], [-0.028, -0.004, 0.015], [-0.1, 0.049, 0.032]],
 "forces": [[-0.709, 9.628, 2.688], [3.109, 0.13, 1.085], [1.534, 5.198, 1.499], [-2.462, -4.771, 4.22], [6.424, 0.182, -3.641], [-1.413, 0.795, 6.318], [1.376, -3.6, 1.02], [-1.0, -0.178, 0.469], [-0.998, -3.61, -4.642], [1.468, -2.362, 2.646], [-1.37, -2.435, -0.047], [-0.432, -0.141, -2.943], [-2.334, -1.751, 0.686], [-0.589, -1.133, -1.633], [1.387, -0.241, -1.309], [-2.032, 0.869, -1.098], [0.57, 2.169, 0.266], [-0.902, 1.388, -1.412], [-0.985, -1.323, -2.327], [-0.918, 1.384, -1.597], [0.278, -0.198, -0.25]],
 "work": [[0.956], [0.111], [0.132], [0.542], [0.826], [0.223], [0.153], [0.036], [-0.128], [0.184], [0.086], [0.159], [0.164], [0.004], [0.104], [0.023], [0.243], [0.06], [0.029], [0.002], [0.023]]}

Sum of the work: 3.932 eV. Energy above the relaxed shape: 4.183 eV

**C[Si](C)(C)[C@@H]1C[C@@H]1/C=C\Cl**

{"atoms": ["C", "Si", "C", "C", "C", "C", "C", "C", "C", "Cl", "H", "H", "H", "H", "H", "H", "H", "H", "H", "H", "H", "H", "H", "H", "H"],
 "positions": [[2.006, -0.936, -0.14], [0.307, -0.365, -1.02], [-0.88, -1.943, -0.914], [0.719, -0.375, -2.775], [-0.231, 1.238, -0.392], [0.13, 2.235, 0.4], [-0.794, 1.361, 1.035], [-0.634, 0.436, 2.168], [-1.467, 0.028, 2.918], [-3.2, 0.503, 3.071], [1.734, -1.209, 0.88], [2.642, -0.077, -0.175], [2.46, -1.606, -0.646], [-1.757, -1.739, -1.315], [-1.117, -2.029, 0.211], [-0.451, -2.811, -1.175], [1.555, 0.536, -2.989], [1.253, -1.087, -3.212], [-0.225, -0.026, -3.247], [-1.019, 1.597, -0.993], [1.372, 1.962, 0.697], [0.239, 3.162, 0.193], [-1.783, 1.938, 1.188], [0.369, 0.104, 2.158], [-1.326, -0.693, 3.83]],
 "displacements": [[0.044, -0.087, -0.037], [-0.053, 0.118, -0.021], [-0.043, -0.046, -0.143], [-0.025, -0.118, 0.039], [0.204, 0.141, 0.015], [-0.148, 0.086, -0.005], [0.064, -0.03, 0.003], [-0.06, 0.008, 0.065], [-0.045, 0.01, -0.126], [-0.137, -0.052, -0.075], [-0.078, -0.035, -0.047], [0.016, -0.093, -0.08], [-0.024, 0.049, -0.023], [-0.001, -0.019, 0.018], [-0.009, -0.022, -0.069], [-0.039, 0.031, -0.062], [0.098, -0.019, -0.022], [0.077, 0.078, 0.026], [-0.067, -0.005, 0.134], [0.122, 0.09, 0.13], [0.1, 0.044, -0.064], [0.125, -0.025, 0.03], [0.009, 0.016, 0.051], [-0.056, 0.092, 0.006], [-0.174, -0.01, 0.013]],
 "forces": [[-5.108, 5.217, 2.734], [2.555, -3.978, 0.931], [2.22, 4.112, 5.668], [-0.007, 7.112, 0.021], [-4.521, -4.682, -3.712], [10.225, -2.103, 5.919], [-4.524, 1.888, 1.574], [7.765, 4.241, -8.289], [-8.405, -5.268, 10.069], [0.986, 0.031, -0.612], [0.578, -0.167, 0.007], [0.441, 0.73, 0.465], [2.729, -5.085, -3.278], [-4.013, 0.579, -2.285], [0.295, -0.06, -1.373], [1.657, -2.853, -1.348], [-2.315, -1.72, 0.648], [1.315, -3.759, -1.709], [0.788, -0.551, -0.583], [-1.181, -0.08, -1.356], [-3.06, 0.877, -0.009], [-0.741, 6.298, -1.169], [1.162, -1.336, -0.919], [0.986, -0.836, 0.788], [0.171, 1.393, -2.182]],
 "work": [[0.39], [0.312], [0.548], [0.419], [0.819], [0.862], [0.171], [0.485], [0.472], [0.045], [0.02], [0.049], [0.12], [0.024], [-0.047], [0.035], [0.104], [0.118], [0.064], [0.164], [0.133], [0.143], [0.029], [0.064], [0.036]]}

Sum of the work: 5.578 eV. Energy above the relaxed shape: 5.724 eV

**CC#C[C@@H]1CC[C@@H]1C**

{"atoms": ["C", "C", "C", "C", "C", "C", "C", "C", "H", "H", "H", "H", "H", "H", "H", "H", "H", "H", "H", "H"],
 "positions": [[1.129, -2.232, 2.617], [0.444, -1.476, 1.587], [-0.216, -0.993, 0.759], [-0.912, -0.209, -0.4], [-0.439, -0.395, -1.807], [-0.745, 1.145, -1.909], [-0.767, 1.367, -0.477], [0.602, 1.77, 0.007], [1.676, -3.01, 2.176], [0.386, -2.646, 3.296], [1.672, -1.589, 3.091], [-2.032, -0.526, -0.329], [-0.919, -1.132, -2.321], [0.622, -0.553, -1.827], [-0.057, 1.688, -2.659], [-1.703, 1.23, -2.397], [-1.548, 1.914, -0.083], [0.727, 1.729, 1.194], [1.37, 1.168, -0.389], [0.789, 2.828, -0.304]],
 "displacements": [[0.028, 0.014, -0.017], [0.069, 0.059, 0.002], [0.02, -0.036, 0.041], [0.021, 0.033, -0.063], [-0.001, -0.009, -0.009], [0.018, 0.038, 0.1], [-0.032, 0.066, -0.003], [0.001, -0.028, -0.033], [-0.046, 0.022, -0.032], [-0.024, 0.058, -0.044], [-0.076, -0.024, -0.094], [-0.031, -0.065, -0.038], [0.03, -0.016, 0.1], [-0.011, 0.027, -0.001], [-0.001, -0.011, -0.072], [0.059, -0.016, 0.022], [-0.003, 0.016, -0.028], [0.069, 0.011, 0.07], [-0.053, -0.046, -0.012], [0.039, -0.013, -0.063]],
 "forces": [[-4.042, -2.187, -2.117], [2.09, -2.449, 3.055], [-3.605, 3.864, -5.655], [-1.805, -2.02, 4.045], [1.694, 2.811, 1.682], [0.453, -0.323, -5.844], [2.33, -2.608, 1.231], [-0.34, 2.147, 3.034], [0.925, -1.023, -0.369], [0.089, -0.125, 0.069], [3.673, 3.313, 3.144], [1.751, 0.777, -0.163], [-1.393, -1.546, -1.8], [0.523, -0.196, -0.106], [-0.669, -0.359, 1.587], [-0.62, 0.233, 0.121], [-1.44, 1.186, 0.858], [-0.436, 0.055, -2.499], [0.821, -0.786, -0.563], [0.0, -0.763, 0.292]],
 "work": [[0.054], [-0.003], [0.222], [0.18], [0.021], [0.294], [0.125], [0.08], [0.027], [0.006], [0.327], [0.049], [0.099], [0.005], [0.055], [0.019], [0.0], [0.102], [0.0], [0.004]]}

Sum of the work: 1.667 eV. Energy above the relaxed shape: 1.631 eV

**CN(/C=C\Oc1ccccc1)CS**

{"atoms": ["C", "N", "C", "C", "O", "C", "C", "C", "C", "C", "C", "C", "S", "H", "H", "H", "H", "H", "H", "H", "H", "H", "H", "H", "H", "H"],
 "positions": [[3.7, 0.057, -1.336], [2.296, 0.494, -1.372], [1.853, 1.21, -0.253], [0.673, 1.412, 0.213], [-0.503, 0.939, -0.395], [-1.439, 0.4, 0.456], [-1.13, -0.072, 1.746], [-2.237, -0.637, 2.499], [-3.484, -0.781, 1.918], [-3.742, -0.284, 0.697], [-2.715, 0.252, -0.092], [1.428, -0.456, -2.046], [1.171, -2.016, -1.142], [4.046, -0.175, -2.386], [4.34, 0.893, -1.032], [3.884, -0.777, -0.701], [2.735, 1.687, 0.271], [0.507, 2.004, 1.112], [-0.139, 0.016, 2.144], [-2.028, -0.965, 3.503], [-4.282, -1.238, 2.564], [-4.719, -0.409, 0.203], [-2.956, 0.613, -1.102], [0.455, 0.002, -2.236], [1.883, -0.785, -2.998], [0.293, -1.523, -0.246]],
 "displacements": [[-0.014, -0.041, 0.02], [-0.027, -0.021, 0.029], [-0.035, 0.013, 0.02], [0.015, 0.026, -0.007], [-0.009, 0.017, -0.014], [0.008, 0.021, 0.012], [0.041, 0.001, 0.017], [-0.038, 0.002, 0.017], [-0.006, -0.021, -0.041], [-0.007, 0.026, 0.031], [0.011, -0.009, 0.002], [-0.021, -0.021, -0.014], [-0.007, -0.004, -0.016], [0.008, -0.009, -0.025], [0.013, -0.032, -0.028], [0.02, -0.013, -0.001], [0.056, -0.015, 0.007], [-0.006, -0.005, 0.02], [0.031, 0.017, 0.015], [-0.043, 0.028, 0.022], [-0.014, -0.036, 0.015], [0.009, -0.007, -0.044], [-0.05, -0.005, -0.005], [-0.027, -0.011, -0.015], [-0.015, -0.048, -0.024], [-0.004, 0.002, -0.001]],
 "forces": [[0.167, 1.272, -1.656], [0.321, -0.316, -0.49], [4.601, -0.472, -1.015], [-3.584, 0.469, 1.357], [0.6, 0.206, 0.442], [0.314, -0.367, -0.014], [-2.533, -0.302, 0.084], [2.325, 0.714, -1.165], [-0.785, -0.937, 3.411], [-0.409, 0.248, -3.196], [-0.65, 0.36, 0.203], [0.051, 0.325, -0.017], [-0.317, -0.175, 0.289], [-0.565, 0.026, 1.071], [-0.266, -0.129, 0.152], [0.014, -0.804, 0.535], [-1.399, -0.487, -0.5], [0.063, -0.063, -0.32], [0.182, -0.031, 0.195], [-0.125, -0.159, 0.106], [0.767, 0.504, -0.93], [0.481, 0.141, 0.551], [0.418, -0.171, 0.581], [0.282, -0.14, -0.006], [-0.116, 0.402, 0.491], [0.16, -0.114, -0.156]],
 "work": [[0.044], [0.008], [0.094], [0.026], [0.004], [0.003], [0.051], [0.053], [0.058], [0.045], [0.005], [0.004], [0.001], [0.016], [0.002], [-0.005], [0.037], [0.003], [-0.004], [-0.002], [0.021], [0.01], [0.011], [0.003], [0.015], [0.0]]}

Sum of the work: 0.504 eV. Energy above the relaxed shape: 0.507 eV

**C=CO[C@@H](/C=C\O)CC(=O)O**

{"atoms": ["C", "C", "O", "C", "C", "C", "O", "C", "C", "O", "O", "H", "H", "H", "H", "H", "H", "H", "H", "H", "H"],
 "positions": [[-1.263, 0.827, -2.484], [-1.971, -0.05, -1.772], [-1.635, -0.643, -0.597], [-0.365, -0.299, -0.048], [-0.413, 1.067, 0.563], [0.555, 1.985, 0.491], [1.724, 2.016, -0.085], [-0.063, -1.399, 0.955], [1.374, -1.386, 1.38], [2.261, -0.758, 0.848], [1.602, -2.197, 2.419], [-1.682, 1.177, -3.414], [-0.306, 1.218, -2.179], [-2.94, -0.399, -2.096], [0.385, -0.336, -0.844], [-1.335, 1.338, 1.059], [0.411, 2.981, 0.886], [2.023, 0.894, -0.03], [-0.26, -2.374, 0.504], [-0.701, -1.319, 1.835], [2.55, -2.155, 2.603]],
 "displacements": [[0.0, 0.0, 0.0], [0.0, 0.0, 0.0], [0.0, 0.0, 0.0], [0.0, 0.0, 0.0], [0.0, 0.0, 0.0], [0.0, 0.0, 0.0], [-0.05, 0.187, -0.01], [0.0, 0.0, 0.0], [0.0, 0.0, 0.0], [0.0, 0.0, 0.0], [0.0, 0.0, 0.0], [0.0, 0.0, 0.0], [0.0, 0.0, 0.0], [0.0, 0.0, 0.0], [0.0, 0.0, 0.0], [0.0, 0.0, 0.0], [0.0, 0.0, 0.0], [0.0, 0.0, 0.0], [0.0, 0.0, 0.0], [0.0, 0.0, 0.0], [0.0, 0.0, 0.0]],
 "forces": [[-0.009, -0.013, -0.002], [0.012, 0.016, -0.007], [0.006, -0.04, -0.024], [-0.015, 0.058, 0.018], [0.201, -0.339, -0.103], [-1.982, 1.9, 0.933], [3.121, -6.196, -0.621], [-0.003, -0.001, -0.01], [-0.229, -0.057, 0.046], [0.114, 0.28, -0.111], [0.066, 0.045, -0.071], [-0.004, -0.001, 0.002], [0.0, 0.01, 0.007], [-0.006, -0.001, 0.0], [0.01, -0.029, -0.029], [0.083, -0.001, 0.086], [-0.737, 0.038, 0.378], [-0.645, 4.34, -0.5], [0.01, -0.017, 0.003], [0.016, 0.006, -0.009], [-0.008, 0.0, 0.016]],
 "work": [[0.0], [0.0], [0.0], [0.0], [0.0], [0.0], [0.654], [0.0], [0.0], [0.0], [0.0], [0.0], [0.0], [0.0], [0.0], [0.0], [0.0], [0.0], [0.0], [0.0], [0.0]]}

Sum of the work: 0.654 eV. Energy above the relaxed shape: 0.784 eV